Computed electron affinities of radicals (gas phase, 298.15 K, from a machine-learned potential, ±3 kJ/mol):

radical: anion, electron affinity (kJ/mol)
- COC(=O)C1=C[N]c2cc(C=O)ccc21: COC(=O)c1c[n-]c2cc(C=O)ccc12, 337.7